Computed bond lengths and angles of CC(=O)NC[P@@H]c1ccc(C#N)cc1 (isolated molecules, atoms numbered as in the SMILES, hydrogens last)

{"bond": "C1-C2", "length_angstrom": 1.507}
{"bond": "C2=O3", "length_angstrom": 1.219}
{"bond": "C2-N4", "length_angstrom": 1.363}
{"bond": "N4-C5", "length_angstrom": 1.442}
{"bond": "C5-P6", "length_angstrom": 1.857}
{"bond": "P6-C7", "length_angstrom": 1.825}
{"bond": "C7:C8", "length_angstrom": 1.398}
{"bond": "C8:C9", "length_angstrom": 1.387}
{"bond": "C9:C10", "length_angstrom": 1.396}
{"bond": "C10-C11", "length_angstrom": 1.434}
{"bond": "C11#N12", "length_angstrom": 1.158}
{"bond": "C10:C13", "length_angstrom": 1.396}
{"bond": "C13:C14", "length_angstrom": 1.387}
{"bond": "C14:C7", "length_angstrom": 1.398}
{"bond": "C1-H15", "length_angstrom": 1.086}
{"bond": "C1-H16", "length_angstrom": 1.088}
{"bond": "C1-H17", "length_angstrom": 1.089}
{"bond": "N4-H18", "length_angstrom": 1.004}
{"bond": "C5-H19", "length_angstrom": 1.089}
{"bond": "C5-H20", "length_angstrom": 1.092}
{"bond": "P6-H21", "length_angstrom": 1.414}
{"bond": "C8-H22", "length_angstrom": 1.082}
{"bond": "C9-H23", "length_angstrom": 1.080}
{"bond": "C13-H24", "length_angstrom": 1.080}
{"bond": "C14-H25", "length_angstrom": 1.081}

{"angle": "C1-C2-O3", "value_degrees": 122.3}
{"angle": "C1-C2-N4", "value_degrees": 115.3}
{"angle": "O3-C2-N4", "value_degrees": 122.4}
{"angle": "C2-N4-C5", "value_degrees": 121.7}
{"angle": "N4-C5-P6", "value_degrees": 116.3}
{"angle": "C5-P6-C7", "value_degrees": 101.0}
{"angle": "P6-C7-C8", "value_degrees": 120.5}
{"angle": "P6-C7-C14", "value_degrees": 120.4}
{"angle": "C8-C7-C14", "value_degrees": 118.9}
{"angle": "C7-C8-C9", "value_degrees": 120.9}
{"angle": "C8-C9-C10", "value_degrees": 119.6}
{"angle": "C9-C10-C11", "value_degrees": 119.9}
{"angle": "C9-C10-C13", "value_degrees": 120.1}
{"angle": "C11-C10-C13", "value_degrees": 120.0}